**Conformers of C=C[C@@]1(Br)[C@@H](C)C[C@H](F)CN1C(=O)NC(C)=O (calculated, gas phase, atoms numbered as in the SMILES, hydrogens last, machine-learned potential, ±0.1 kcal/mol)**

conformer: shape | relative energy (kcal/mol)
1: C1-C2-C3-Br4 -18°; C10-N11-C12-O13 22°; N11-C12-N14-C15 -170°; C12-N14-C15-C16 5° | 0.00
2: C1-C2-C3-Br4 151°; C10-N11-C12-O13 -148°; N11-C12-N14-C15 51°; C12-N14-C15-C16 163° | 2.09
3: C1-C2-C3-Br4 145°; C10-N11-C12-O13 29°; N11-C12-N14-C15 -148°; C12-N14-C15-C16 -177° | 2.99
4: C1-C2-C3-Br4 144°; C10-N11-C12-O13 1°; N11-C12-N14-C15 -171°; C12-N14-C15-C16 3° | 4.04
5: C1-C2-C3-Br4 -19°; C10-N11-C12-O13 -151°; N11-C12-N14-C15 -173°; C12-N14-C15-C16 11° | 4.40